Bonds broken and formed, computed (gas phase, 298.15 K, bond dissociation enthalpies in kJ/mol, from a machine-learned potential, ±2 kJ/mol)

CC(=O)C1CC(C(C)C)CO1 + Br → CC(C)Br + CC(=O)C1CCCO1; broken C-C in CC(=O)C1CC(C(C)C)CO1 362, Br-H in Br 365; formed C-Br in CC(C)Br 298, C-H in CC(=O)C1CCCO1 411; ΔH 727 - 709 = 18 kJ/mol